## Computed conformers of O=C(O)/C=C\OCc1ccc(C(F)(F)F)cc1 (isolated molecules, atoms numbered as in the SMILES, hydrogens last, from a machine-learned potential, ±0.1 kcal/mol)

| conformer | shape | relative energy (kcal/mol) |
| --- | --- | --- |
| 1 | O1-C2-O3-H18 0°; O1-C2-C4-C5 10°; C4-C5-O6-C7 -154°; C5-O6-C7-C8 75°; O6-C7-C8-C9 26° | 0.00 |
| 2 | O1-C2-O3-H18 0°; O1-C2-C4-C5 0°; C4-C5-O6-C7 -179°; C5-O6-C7-C8 -180°; O6-C7-C8-C9 -4° | 0.30 |
| 3 | O1-C2-O3-H18 1°; O1-C2-C4-C5 -175°; C4-C5-O6-C7 -168°; C5-O6-C7-C8 73°; O6-C7-C8-C9 31° | 0.72 |
| 4 | O1-C2-O3-H18 179°; O1-C2-C4-C5 178°; C4-C5-O6-C7 -162°; C5-O6-C7-C8 66°; O6-C7-C8-C9 46° | 1.12 |
| 5 | O1-C2-O3-H18 179°; O1-C2-C4-C5 179°; C4-C5-O6-C7 -170°; C5-O6-C7-C8 66°; O6-C7-C8-C9 -135° | 1.14 |